## Enthalpies of homolysis (calculated, isolated molecules, 298.15 K, ±3 kJ/mol)

### O=C(O)c1cccc(C(=O)NCBr)c1

bond: radicals formed, enthalpy of homolysis (kJ/mol)
C-H: O=C(O)c1[c]ccc(C(=O)NCBr)c1 + [H], 477.9
C-H: O=C(O)c1c[c]cc(C(=O)NCBr)c1 + [H], 474.5
C-H: O=C(O)c1[c]c(C(=O)NCBr)ccc1 + [H], 469.2
C-H: O=C(NCBr)c1[c]ccc(C(=O)O)c1 + [H], 467.9
O-H: [O]C(=O)c1cccc(C(=O)NCBr)c1 + [H], 461.6
C-O: O=[C]c1cccc(C(=O)NCBr)c1 + [OH], 460.9
N-H: O=C(O)c1cccc(C(=O)[N]CBr)c1 + [H], 450.7
C-C: O=[C]O + O=C(NCBr)c1c[c]ccc1, 449.0
C-C: O=C(O)c1c[c]ccc1 + O=[C]NCBr, 430.9
C-N: O=[C]c1cccc(C(=O)O)c1 + [NH]CBr, 405.1
C-H: O=C(O)c1cccc(C(=O)N[CH]Br)c1 + [H], 403.7
C-N: [NH]C(=O)c1cccc(C(=O)O)c1 + [CH2]Br, 397.5
C-Br: [CH2]NC(=O)c1cccc(C(=O)O)c1 + [Br], 267.3

### O=C(O)c1cccc(C(=O)NCC(F)(F)F)c1

C-F: O=C(O)c1cccc(C(=O)NC[C](F)F)c1 + [F], 535.6
C-H: O=C(O)c1[c]ccc(C(=O)NCC(F)(F)F)c1 + [H], 477.8
C-H: O=C(O)c1c[c]cc(C(=O)NCC(F)(F)F)c1 + [H], 474.4
C-H: O=C(O)c1[c]c(C(=O)NCC(F)(F)F)ccc1 + [H], 468.7
C-H: O=C(NCC(F)(F)F)c1[c]ccc(C(=O)O)c1 + [H], 467.2
O-H: [O]C(=O)c1cccc(C(=O)NCC(F)(F)F)c1 + [H], 461.5
C-O: O=[C]c1cccc(C(=O)NCC(F)(F)F)c1 + [OH], 460.8
N-H: O=C(O)c1cccc(C(=O)[N]CC(F)(F)F)c1 + [H], 451.4
C-C: O=[C]O + O=C(NCC(F)(F)F)c1c[c]ccc1, 447.8
C-C: O=C(O)c1c[c]ccc1 + O=[C]NCC(F)(F)F, 429.1
C-N: O=[C]c1cccc(C(=O)O)c1 + [NH]CC(F)(F)F, 408.0
C-N: [NH]C(=O)c1cccc(C(=O)O)c1 + [CH2]C(F)(F)F, 401.4
C-H: O=C(O)c1cccc(C(=O)N[CH]C(F)(F)F)c1 + [H], 398.0
C-C: [CH2]NC(=O)c1cccc(C(=O)O)c1 + F[C](F)F, 384.9

### O=C(O)c1cccc(C(=O)NCF)c1

C-H: O=C(NCF)c1[c]ccc(C(=O)O)c1 + [H], 482.5
C-H: O=C(O)c1[c]ccc(C(=O)NCF)c1 + [H], 477.9
C-H: O=C(O)c1c[c]cc(C(=O)NCF)c1 + [H], 474.3
C-H: O=C(O)c1[c]c(C(=O)NCF)ccc1 + [H], 467.9
O-H: [O]C(=O)c1cccc(C(=O)NCF)c1 + [H], 461.7
C-O: O=[C]c1cccc(C(=O)NCF)c1 + [OH], 460.9
N-H: O=C(O)c1cccc(C(=O)[N]CF)c1 + [H], 454.1
C-F: [CH2]NC(=O)c1cccc(C(=O)O)c1 + [F], 452.9
C-C: O=[C]O + O=C(NCF)c1c[c]ccc1, 447.8
C-C: O=C(O)c1c[c]ccc1 + O=[C]NCF, 425.7
C-N: [NH]C(=O)c1cccc(C(=O)O)c1 + [CH2]F, 416.9
C-H: O=C(O)c1cccc(C(=O)N[CH]F)c1 + [H], 412.2
C-N: O=[C]c1cccc(C(=O)O)c1 + [NH]CF, 399.8

### O=C(O)c1cccc(C(=O)NC[N+](=O)[O-])c1

C-H: O=C(O)c1[c]ccc(C(=O)NC[N+](=O)[O-])c1 + [H], 478.0
C-H: O=C(O)c1c[c]cc(C(=O)NC[N+](=O)[O-])c1 + [H], 474.9
C-H: O=C(O)c1[c]c(C(=O)NC[N+](=O)[O-])ccc1 + [H], 470.2
C-H: O=C(NC[N+](=O)[O-])c1[c]ccc(C(=O)O)c1 + [H], 468.9
O-H: [O]C(=O)c1cccc(C(=O)NC[N+](=O)[O-])c1 + [H], 462.0
C-O: O=[C]c1cccc(C(=O)NC[N+](=O)[O-])c1 + [OH], 461.3
N-H: O=C(O)c1cccc(C(=O)[N]C[N+](=O)[O-])c1 + [H], 460.9
C-C: O=[C]O + O=C(NC[N+](=O)[O-])c1c[c]ccc1, 448.1
C-C: O=C(O)c1c[c]ccc1 + O=[C]NC[N+](=O)[O-], 435.5
C-N: O=[C]c1cccc(C(=O)O)c1 + [NH]C[N+](=O)[O-], 402.8
C-N: [NH]C(=O)c1cccc(C(=O)O)c1 + [CH2][N+](=O)[O-], 401.4
C-H: O=C(O)c1cccc(C(=O)N[CH][N+](=O)[O-])c1 + [H], 369.0
C-N: [CH2]NC(=O)c1cccc(C(=O)O)c1 + O=[N+][O-], 229.0

### O=CCNC(=O)c1cccc(-c2ccccc2)c1

C-C: O=CCNC(=O)c1c[c]ccc1 + [c]1ccccc1, 494.7
C-H: O=CCNC(=O)c1cccc(-c2cc[c]cc2)c1 + [H], 472.7
C-H: O=CCNC(=O)c1c[c]cc(-c2ccccc2)c1 + [H], 471.9
C-H: O=CCNC(=O)c1cc[c]c(-c2ccccc2)c1 + [H], 471.6
C-H: O=CCNC(=O)c1cccc(-c2c[c]ccc2)c1 + [H], 471.2
C-H: O=CCNC(=O)c1cccc(-c2[c]cccc2)c1 + [H], 470.2
C-H: O=CCNC(=O)c1[c]ccc(-c2ccccc2)c1 + [H], 466.5
C-H: O=CCNC(=O)c1[c]c(-c2ccccc2)ccc1 + [H], 464.1
N-H: O=CC[N]C(=O)c1cccc(-c2ccccc2)c1 + [H], 454.6
C-C: O=[C]NCC=O + [c]1cccc(-c2ccccc2)c1, 428.2
C-N: [NH]CC=O + O=[C]c1cccc(-c2ccccc2)c1, 407.9
C-H: O=[C]CNC(=O)c1cccc(-c2ccccc2)c1 + [H], 384.0
C-N: [CH2]C=O + [NH]C(=O)c1cccc(-c2ccccc2)c1, 370.0
C-H: O=C[CH]NC(=O)c1cccc(-c2ccccc2)c1 + [H], 332.7
C-C: [CH]=O + [CH2]NC(=O)c1cccc(-c2ccccc2)c1, 324.8

### O=CCNC(=O)c1cccc(Br)c1

C-H: O=CCNC(=O)c1cc[c]c(Br)c1 + [H], 478.0
C-H: O=CCNC(=O)c1c[c]cc(Br)c1 + [H], 472.6
C-H: O=CCNC(=O)c1[c]c(Br)ccc1 + [H], 470.5
C-H: O=CCNC(=O)c1[c]ccc(Br)c1 + [H], 467.8
N-H: O=CC[N]C(=O)c1cccc(Br)c1 + [H], 455.7
C-C: O=[C]NCC=O + Brc1c[c]ccc1, 425.9
C-N: [NH]CC=O + O=[C]c1cccc(Br)c1, 409.0
C-H: O=[C]CNC(=O)c1cccc(Br)c1 + [H], 384.7
C-N: [CH2]C=O + [NH]C(=O)c1cccc(Br)c1, 370.8
C-Br: O=CCNC(=O)c1c[c]ccc1 + [Br], 342.0
C-H: O=C[CH]NC(=O)c1cccc(Br)c1 + [H], 334.6
C-C: [CH]=O + [CH2]NC(=O)c1cccc(Br)c1, 324.7

### O=CCNC(=O)c1cccc(C(=O)O)c1

C-H: O=CCNC(=O)c1cc[c]c(C(=O)O)c1 + [H], 477.3
C-H: O=CCNC(=O)c1c[c]cc(C(=O)O)c1 + [H], 473.6
C-H: O=CCNC(=O)c1[c]c(C(=O)O)ccc1 + [H], 469.4
C-H: O=CCNC(=O)c1[c]ccc(C(=O)O)c1 + [H], 468.9
O-H: [O]C(=O)c1cccc(C(=O)NCC=O)c1 + [H], 459.8
C-O: O=[C]c1cccc(C(=O)NCC=O)c1 + [OH], 459.6
N-H: O=CC[N]C(=O)c1cccc(C(=O)O)c1 + [H], 456.4
C-C: O=CCNC(=O)c1c[c]ccc1 + O=[C]O, 446.6
C-C: O=[C]NCC=O + O=C(O)c1c[c]ccc1, 428.0
C-N: [NH]CC=O + O=[C]c1cccc(C(=O)O)c1, 409.9
C-H: O=[C]CNC(=O)c1cccc(C(=O)O)c1 + [H], 382.6
C-N: [CH2]C=O + [NH]C(=O)c1cccc(C(=O)O)c1, 371.4
C-H: O=C[CH]NC(=O)c1cccc(C(=O)O)c1 + [H], 334.7
C-C: [CH]=O + [CH2]NC(=O)c1cccc(C(=O)O)c1, 323.0

### O=CCNC(=O)c1cccc(C2CC2)c1

C-C: O=CCNC(=O)c1c[c]ccc1 + [CH]1CC1, 473.6
C-H: O=CCNC(=O)c1[c]c(C2CC2)ccc1 + [H], 472.4
C-H: O=CCNC(=O)c1c[c]cc(C2CC2)c1 + [H], 471.9
C-H: O=CCNC(=O)c1cc[c]c(C2CC2)c1 + [H], 470.8
C-H: O=CCNC(=O)c1[c]ccc(C2CC2)c1 + [H], 466.7
N-H: O=CC[N]C(=O)c1cccc(C2CC2)c1 + [H], 454.7
C-H: O=CCNC(=O)c1cccc(C2[CH]C2)c1 + [H], 454.2
C-C: O=[C]NCC=O + [c]1cccc(C2CC2)c1, 429.0
C-H: O=CCNC(=O)c1cccc([C]2CC2)c1 + [H], 410.5
C-N: [NH]CC=O + O=[C]c1cccc(C2CC2)c1, 407.5
C-H: O=[C]CNC(=O)c1cccc(C2CC2)c1 + [H], 383.8
C-N: [CH2]C=O + [NH]C(=O)c1cccc(C2CC2)c1, 370.5
C-H: O=C[CH]NC(=O)c1cccc(C2CC2)c1 + [H], 332.2
C-C: [CH]=O + [CH2]NC(=O)c1cccc(C2CC2)c1, 324.4